Computed conformers (isolated molecules, atoms numbered as in the SMILES, hydrogens last, machine-learned potential, ±0.4 kJ/mol):

**C1CC[C@@H]2CC[C@@H]3CCCC[C@@H]3[C@H]2NC1**

conformer  shape                    energy above the lowest (kJ/mol)
1          differs in other angles  0.0
2          differs in other angles  5.1
3          differs in other angles  9.5
4          differs in other angles  10.5
5          differs in other angles  15.7

**C1CC[C@@H]2CC[C@@H]3CCCC[C@H]3[C@H]2NC1**

conformer  shape                    energy above the lowest (kJ/mol)
1          differs in other angles  0.0
2          differs in other angles  15.8
3          differs in other angles  18.2
4          differs in other angles  20.7

**CS[C@@H](C)CCl**

conformer  shape                                energy above the lowest (kJ/mol)
1          C1-S2-C3-C4 163°; S2-C3-C5-Cl6 172°  0.0
2          C1-S2-C3-C4 -55°; S2-C3-C5-Cl6 171°  3.7
3          C1-S2-C3-C4 72°; S2-C3-C5-Cl6 175°   4.8
4          C1-S2-C3-C4 147°; S2-C3-C5-Cl6 67°   8.1
5          C1-S2-C3-C4 -72°; S2-C3-C5-Cl6 57°   9.9